Enthalpies of isomers (computed, gas phase, 298.15 K, from a machine-learned potential, ±0.5 kcal/mol)

C10H12N2OS:

isomer: relative enthalpy (kcal/mol)
- C#C[C@@H](O)[C@H]1Cc2csc(NN)c2C1: 75.3
- CC(C)c1c(NO)sc2ncccc12: 35.7
- c1cc(O[C@@H]2CS[C@H]3CC[C@H]32)ncn1: 20.1
- CC(=O)C[C@@H]1Cc2cncnc2[C@@H]1S: 0.0

C6H7FS2:

- FCSCc1cccs1: 4.1
- F[C@@H](CS)c1cccs1: 0.0

C11H9Cl:

- C#CCc1cccc(/C=C/Cl)c1: 61.9
- C#C/C=C/c1cccc(CCl)c1: 58.7
- CC#C/C=C/c1ccc(Cl)cc1: 54.4
- Clc1ccc(C2C=CC=C2)cc1: 31.5
- Cc1cccc2ccc(Cl)cc12: 0.1
- Cc1ccc2cccc(Cl)c2c1: 0.0